## Bond lengths and angles, computed (isolated molecules, atoms numbered as in the SMILES, hydrogens last)

### NCCN(C=O)COc1ccccc1

| bond | length (Å) |
| --- | --- |
| N1-C2 | 1.460 |
| C2-C3 | 1.524 |
| C3-N4 | 1.455 |
| N4-C5 | 1.364 |
| C5=O6 | 1.216 |
| N4-C7 | 1.438 |
| C7-O8 | 1.415 |
| O8-C9 | 1.370 |
| C9:C10 | 1.392 |
| C10:C11 | 1.395 |
| C11:C12 | 1.388 |
| C12:C13 | 1.393 |
| C13:C14 | 1.386 |
| C14:C9 | 1.395 |

| angle | value (degrees) |
| --- | --- |
| N1-C2-C3 | 109.5 |
| C2-C3-N4 | 113.6 |
| C3-N4-C5 | 120.2 |
| C3-N4-C7 | 119.4 |
| C5-N4-C7 | 120.3 |
| N4-C5-O6 | 125.1 |
| N4-C7-O8 | 112.9 |
| C7-O8-C9 | 118.3 |
| O8-C9-C10 | 124.5 |
| O8-C9-C14 | 115.1 |
| C10-C9-C14 | 120.5 |
| C9-C10-C11 | 118.9 |
| C10-C11-C12 | 121.1 |
| C11-C12-C13 | 119.3 |

### C=CN1CC[C@H](C#N)C1

| bond | length (Å) |
| --- | --- |
| C1=C2 | 1.340 |
| C2-N3 | 1.379 |
| N3-C4 | 1.456 |
| C4-C5 | 1.536 |
| C5-C6 | 1.539 |
| C6-C7 | 1.459 |
| C7#N8 | 1.156 |
| C6-C9 | 1.527 |
| C9-N3 | 1.448 |

| angle | value (degrees) |
| --- | --- |
| C1-C2-N3 | 126.0 |
| C2-N3-C4 | 119.7 |
| C2-N3-C9 | 119.8 |
| C4-N3-C9 | 110.3 |
| N3-C4-C5 | 104.7 |
| C4-C5-C6 | 104.0 |
| C5-C6-C7 | 113.3 |
| C5-C6-C9 | 102.1 |
| C7-C6-C9 | 113.6 |
| C6-C7-N8 | 179.1 |
| C6-C9-N3 | 101.0 |

### C[C@H]1CCC=C[C@H]1Oc1ccccc1

| bond | length (Å) |
| --- | --- |
| C1-C2 | 1.521 |
| C2-C3 | 1.524 |
| C3-C4 | 1.523 |
| C4-C5 | 1.499 |
| C5=C6 | 1.335 |
| C6-C7 | 1.503 |
| C7-O8 | 1.435 |
| O8-C9 | 1.359 |
| C9:C10 | 1.397 |
| C10:C11 | 1.385 |
| C11:C12 | 1.394 |
| C12:C13 | 1.386 |
| C13:C14 | 1.395 |
| C7-C2 | 1.525 |
| C14:C9 | 1.393 |

| angle | value (degrees) |
| --- | --- |
| C1-C2-C3 | 112.5 |
| C1-C2-C7 | 111.8 |
| C3-C2-C7 | 109.8 |
| C2-C3-C4 | 110.6 |
| C3-C4-C5 | 111.8 |
| C4-C5-C6 | 123.8 |
| C5-C6-C7 | 122.6 |
| C6-C7-O8 | 110.6 |
| C6-C7-C2 | 111.9 |
| O8-C7-C2 | 107.1 |
| C7-O8-C9 | 119.0 |
| O8-C9-C10 | 115.3 |
| O8-C9-C14 | 125.1 |
| C10-C9-C14 | 119.7 |

### C[C@H]1CCC=C[C@@H]1Oc1ccccc1

| bond | length (Å) |
| --- | --- |
| C1-C2 | 1.520 |
| C2-C3 | 1.525 |
| C3-C4 | 1.524 |
| C4-C5 | 1.500 |
| C5=C6 | 1.334 |
| C6-C7 | 1.504 |
| C7-O8 | 1.430 |
| O8-C9 | 1.360 |
| C9:C10 | 1.393 |
| C10:C11 | 1.395 |
| C11:C12 | 1.386 |
| C12:C13 | 1.394 |
| C13:C14 | 1.384 |
| C7-C2 | 1.520 |
| C14:C9 | 1.397 |

| angle | value (degrees) |
| --- | --- |
| C1-C2-C3 | 111.9 |
| C1-C2-C7 | 111.3 |
| C3-C2-C7 | 108.5 |
| C2-C3-C4 | 111.6 |
| C3-C4-C5 | 111.6 |
| C4-C5-C6 | 123.3 |
| C5-C6-C7 | 123.0 |
| C6-C7-O8 | 110.1 |
| C6-C7-C2 | 112.0 |
| O8-C7-C2 | 106.7 |
| C7-O8-C9 | 118.8 |
| O8-C9-C10 | 125.1 |
| O8-C9-C14 | 115.1 |
| C10-C9-C14 | 119.8 |